Computed conformers (gas phase, atoms numbered as in the SMILES, hydrogens last, machine-learned potential, ±0.4 kJ/mol):

CC(=O)C[C@@H]1COO1:

conformer: shape | energy above the lowest (kJ/mol)
1: C1-C2-C4-C5 -176°; C2-C4-C5-C6 -75° | 0.00
2: C1-C2-C4-C5 91°; C2-C4-C5-C6 39° | 1.76
3: C1-C2-C4-C5 -104°; C2-C4-C5-C6 167° | 5.18
4: C1-C2-C4-C5 31°; C2-C4-C5-C6 160° | 10.14
5: C1-C2-C4-C5 -54°; C2-C4-C5-C6 70° | 16.10

16
CC(=O)C[C@@H]1COO1 conformer 1, 0.00 kJ/mol
C 0.72 -2.38 0.56
C 0.48 -1.10 -0.19
O 1.11 -0.81 -1.19
C -0.58 -0.17 0.35
C -0.79 1.02 -0.55
C 0.28 2.08 -0.50
O -0.56 2.86 0.38
O -1.71 1.97 0.04
H 0.98 -2.15 1.60
H 1.52 -2.94 0.10
H -0.19 -2.97 0.58
H -0.29 0.17 1.35
H -1.52 -0.72 0.48
H -1.12 0.72 -1.54
H 0.46 2.60 -1.44
H 1.22 1.82 -0.02

16
CC(=O)C[C@@H]1COO1 conformer 2, 1.76 kJ/mol
C -0.11 0.33 -2.08
C 0.58 -0.45 -1.00
O 0.73 -1.65 -1.05
C 1.09 0.33 0.20
C 0.06 0.41 1.31
C -0.79 -0.82 1.56
O -1.84 -0.22 0.76
O -1.15 1.10 0.88
H -0.93 0.90 -1.64
H -0.48 -0.34 -2.85
H 0.59 1.04 -2.52
H 1.37 1.34 -0.08
H 1.97 -0.19 0.59
H 0.47 0.90 2.19
H -1.11 -0.94 2.59
H -0.45 -1.76 1.13

16
CC(=O)C[C@@H]1COO1 conformer 3, 5.18 kJ/mol
C -1.34 -1.17 -1.59
C -0.28 -1.43 -0.56
O 0.52 -2.33 -0.66
C -0.21 -0.47 0.61
C 0.96 0.47 0.43
C 0.99 1.67 1.34
O 0.40 2.46 0.28
O 0.74 1.38 -0.69
H -1.24 -0.14 -1.95
H -2.33 -1.25 -1.13
H -1.25 -1.87 -2.41
H -0.05 -1.05 1.52
H -1.12 0.12 0.71
H 1.89 -0.08 0.29
H 1.99 2.03 1.59
H 0.35 1.65 2.22

16
CC(=O)C[C@@H]1COO1 conformer 4, 10.14 kJ/mol
C 0.92 -1.13 -1.66
C 0.06 0.11 -1.69
O -0.02 0.82 -2.66
C -0.76 0.43 -0.44
C -0.13 0.00 0.85
C -0.57 0.64 2.15
O 0.81 0.90 2.47
O 1.18 0.61 1.05
H 1.36 -1.28 -2.64
H 1.71 -1.01 -0.92
H 0.33 -2.00 -1.37
H -0.95 1.51 -0.44
H -1.72 -0.08 -0.55
H -0.04 -1.08 0.93
H -1.13 1.57 2.01
H -1.04 0.00 2.90

CC(=O)O[C@@H]1COO1:

1: C1-C2-O4-C5 -179°; C2-O4-C5-C6 179° | 0.00
2: C1-C2-O4-C5 -177°; C2-O4-C5-C6 -78° | 2.31
3: C1-C2-O4-C5 174°; C2-O4-C5-C6 44° | 14.33
4: C1-C2-O4-C5 -2°; C2-O4-C5-C6 172° | 23.73

14
CC(=O)O[C@@H]1COO1 conformer 1, 0.00 kJ/mol
C 2.35 -0.27 -0.82
C 0.96 0.26 -0.91
O 0.48 0.88 -1.83
O 0.25 -0.06 0.21
C -1.09 0.37 0.19
C -1.79 -0.04 1.46
O -2.46 -1.09 0.72
O -1.94 -0.50 -0.55
H 2.85 0.18 0.03
H 2.89 -0.03 -1.74
H 2.33 -1.34 -0.67
H -1.15 1.39 -0.17
H -2.51 0.69 1.84
H -1.16 -0.44 2.24

14
CC(=O)O[C@@H]1COO1 conformer 2, 2.31 kJ/mol
C -1.23 -0.68 2.01
C -0.39 -0.73 0.77
O 0.45 -1.55 0.51
O -0.68 0.29 -0.07
C 0.05 0.25 -1.29
C 1.47 0.71 -1.19
O 1.07 1.97 -1.79
O -0.28 1.39 -2.04
H -1.09 0.28 2.50
H -2.28 -0.77 1.74
H -0.94 -1.49 2.67
H -0.18 -0.68 -1.80
H 2.17 0.17 -1.82
H 1.86 0.85 -0.18

14
CC(=O)O[C@@H]1COO1 conformer 3, 14.33 kJ/mol
C -0.51 1.11 -2.13
C 0.07 0.65 -0.83
O 0.99 1.14 -0.26
O -0.63 -0.43 -0.38
C -0.18 -1.13 0.76
C 0.29 -0.40 2.00
O 1.61 -0.95 1.79
O 1.12 -1.69 0.60
H -0.49 0.30 -2.86
H 0.06 1.96 -2.49
H -1.55 1.39 -1.99
H -0.93 -1.89 0.91
H -0.14 -0.77 2.92
H 0.30 0.69 1.96

14
CC(=O)O[C@@H]1COO1 conformer 4, 23.73 kJ/mol
C 1.13 -1.45 -0.85
C 0.39 -1.56 0.46
O 0.32 -2.55 1.12
O -0.26 -0.43 0.90
C -0.17 0.76 0.17
C -1.10 1.80 0.73
O -1.96 1.63 -0.42
O -0.93 0.74 -1.04
H 1.50 -2.44 -1.10
H 0.48 -1.08 -1.63
H 1.98 -0.77 -0.75
H 0.87 1.02 -0.03
H -1.59 1.51 1.65
H -0.69 2.81 0.78

CP(C)[C@@H]1COO1:

1: C1-P2-C4-C5 58° | 0.00
2: C1-P2-C4-C5 -68° | 8.97
3: C1-P2-C4-C5 172° | 9.97

16
CP(C)[C@@H]1COO1 conformer 1, 0.00 kJ/mol
C 0.08 0.27 1.71
P -1.07 0.38 0.29
C -0.59 2.03 -0.37
C -0.15 -0.63 -0.94
C 0.21 -2.07 -0.60
O 1.59 -1.80 -0.92
O 1.28 -0.34 -1.05
H -0.00 -0.70 2.20
H 1.12 0.43 1.41
H -0.21 1.02 2.44
H 0.49 2.11 -0.49
H -0.93 2.80 0.33
H -1.08 2.20 -1.32
H -0.62 -0.52 -1.92
H -0.21 -2.84 -1.24
H 0.09 -2.34 0.45

16
CP(C)[C@@H]1COO1 conformer 2, 8.97 kJ/mol
C 0.09 1.66 -1.07
P 0.08 -0.16 -1.31
C 1.63 -0.63 -0.45
C -1.16 -0.56 -0.00
C -0.89 -0.38 1.48
O -1.07 -1.80 1.68
O -1.23 -2.00 0.21
H -0.85 2.08 -1.41
H 0.26 1.94 -0.03
H 0.89 2.09 -1.68
H 1.84 -0.02 0.43
H 2.47 -0.52 -1.15
H 1.57 -1.67 -0.16
H -2.13 -0.17 -0.31
H -1.62 0.20 2.03
H 0.12 -0.07 1.75

16
CP(C)[C@@H]1COO1 conformer 3, 9.97 kJ/mol
C -0.70 -0.11 -1.99
P -0.47 0.84 -0.44
C -1.78 0.06 0.59
C 0.93 -0.15 0.24
C 1.64 0.34 1.48
O 2.91 0.22 0.78
O 2.16 0.06 -0.51
H 0.13 0.09 -2.66
H -1.62 0.22 -2.48
H -0.76 -1.18 -1.81
H -2.76 0.40 0.24
H -1.68 0.38 1.63
H -1.75 -1.03 0.55
H 0.70 -1.22 0.27
H 1.44 1.38 1.74
H 1.62 -0.30 2.36

FC(F)(F)O[C@@H]1COO1:

1: F1-C2-O5-C6 -53°; C2-O5-C6-C7 -170° | 0.00
2: F1-C2-O5-C6 57°; C2-O5-C6-C7 -112° | 5.60

12
FC(F)(F)O[C@@H]1COO1 conformer 1, 0.00 kJ/mol
F -1.04 2.13 0.31
C -1.52 1.04 -0.30
F -1.41 1.26 -1.62
F -2.79 0.91 -0.00
O -0.87 -0.08 0.08
C 0.54 -0.03 -0.04
C 1.13 -1.40 0.16
O 1.62 -0.97 1.45
O 1.18 0.43 1.13
H 0.82 0.56 -0.91
H 0.41 -2.20 0.25
H 1.95 -1.65 -0.51

12
FC(F)(F)O[C@@H]1COO1 conformer 2, 5.60 kJ/mol
F -1.35 -1.60 0.29
C -0.11 -1.79 -0.17
F -0.15 -2.67 -1.15
F 0.60 -2.30 0.83
O 0.42 -0.65 -0.65
C 0.45 0.43 0.28
C -0.47 1.57 -0.07
O 0.68 2.31 -0.54
O 1.57 1.24 -0.01
H 0.47 0.04 1.29
H -1.18 1.37 -0.87
H -0.94 2.06 0.78

FC(F)[C@@H]1COO1:

1: F1-C2-C4-C5 171° | 0.00
2: F1-C2-C4-C5 -82° | 3.03
3: F1-C2-C4-C5 46° | 10.02

11
FC(F)[C@@H]1COO1 conformer 1, 0.00 kJ/mol
F 1.02 1.79 1.20
C 0.84 0.51 0.82
F 0.71 -0.24 1.95
C -0.43 0.38 0.02
C -0.61 -0.96 -0.64
O -0.08 -0.41 -1.86
O -0.25 0.97 -1.29
H 1.72 0.18 0.28
H -1.26 0.83 0.56
H -0.01 -1.79 -0.27
H -1.65 -1.26 -0.76

11
FC(F)[C@@H]1COO1 conformer 2, 3.03 kJ/mol
F -0.82 1.95 0.46
C 0.19 1.08 0.73
F -0.15 0.39 1.84
C 0.34 0.15 -0.45
C -0.62 -1.02 -0.51
O 0.46 -1.90 -0.12
O 1.43 -0.77 -0.25
H 1.10 1.64 0.94
H 0.47 0.74 -1.35
H -0.98 -1.25 -1.51
H -1.42 -1.02 0.22

11
FC(F)[C@@H]1COO1 conformer 3, 10.02 kJ/mol
F 0.61 0.47 -1.75
C 0.50 1.08 -0.55
F -0.13 2.26 -0.74
C -0.31 0.23 0.41
C 0.05 -1.23 0.46
O -1.20 -1.54 -0.21
O -1.60 -0.10 -0.12
H 1.50 1.28 -0.17
H -0.39 0.76 1.36
H 0.08 -1.67 1.45
H 0.90 -1.54 -0.14

O=C(O)[C@@H]1COO1:

1: O1-C2-O3-H8 178°; O1-C2-C4-C5 -79°; hydrogen bond O3-H···O7 2.00 Å | 0.00
2: O1-C2-O3-H8 1°; O1-C2-C4-C5 -38° | 5.79
3: O1-C2-O3-H8 0°; O1-C2-C4-C5 110° | 8.77

11
O=C(O)[C@@H]1COO1 conformer 1, 0.00 kJ/mol
O 1.34 0.67 -1.71
C 1.07 -0.07 -0.81
O 1.98 -0.73 -0.10
C -0.38 -0.30 -0.39
C -0.95 0.81 0.46
O -0.70 -0.02 1.64
O -0.48 -1.20 0.74
H 1.51 -1.23 0.58
H -0.96 -0.64 -1.24
H -0.40 1.74 0.50
H -2.02 0.97 0.32

11
O=C(O)[C@@H]1COO1 conformer 2, 5.79 kJ/mol
O 1.22 0.05 -1.54
C 0.77 0.64 -0.59
O 0.83 1.96 -0.42
C 0.11 -0.06 0.58
C -0.73 -1.25 0.21
O -1.91 -0.43 0.39
O -1.07 0.62 1.05
H 1.28 2.32 -1.20
H 0.84 -0.18 1.38
H -0.71 -2.06 0.94
H -0.64 -1.61 -0.81

11
O=C(O)[C@@H]1COO1 conformer 3, 8.77 kJ/mol
O -1.94 -0.46 0.99
C -0.75 -0.45 0.88
O 0.11 -0.43 1.91
C 0.02 -0.47 -0.41
C 0.76 0.79 -0.81
O 0.13 0.71 -2.10
O -0.82 -0.31 -1.57
H -0.42 -0.42 2.72
H 0.62 -1.38 -0.47
H 0.45 1.68 -0.26
H 1.84 0.73 -0.88